Reaction enthalpies from bond strengths (calculated, isolated molecules, 298.15 K, bond dissociation enthalpies in kcal/mol, machine-learned potential, ±0.5 kcal/mol)

CC(O)=COC(F)(F)F + N (ammonia) -> CC(N)=COC(F)(F)F + O (water): ΔH -3.9 kcal/mol
  broken: C-O in CC(O)=COC(F)(F)F 112.2, N-H in N (ammonia) 107.2
  formed: C-N in CC(N)=COC(F)(F)F 104.7, O-H in O (water) 118.6